## Bond lengths and angles, calculated (gas phase, atoms numbered as in the SMILES, hydrogens last)

### C[C@H]1CC[C@@H]([C@@H](CO)N(C#N)C[C@@H]2CCNC2)CC1

bond: length (Å)
- C1-C2: 1.526
- C2-C3: 1.529
- C3-C4: 1.525
- C4-C5: 1.529
- C5-C6: 1.535
- C6-C7: 1.519
- C7-O8: 1.420
- C6-N9: 1.466
- N9-C10: 1.323
- C10#N11: 1.166
- N9-C12: 1.459
- C12-C13: 1.523
- C13-C14: 1.548
- C14-C15: 1.532
- C15-N16: 1.459
- N16-C17: 1.460
- C5-C18: 1.530
- C18-C19: 1.528
- C19-C2: 1.529
- C17-C13: 1.532

angle: value (degrees)
- C1-C2-C3: 112.2
- C1-C2-C19: 112.1
- C3-C2-C19: 109.3
- C2-C3-C4: 112.6
- C3-C4-C5: 111.7
- C4-C5-C6: 110.7
- C4-C5-C18: 109.7
- C6-C5-C18: 112.7
- C5-C6-C7: 112.8
- C5-C6-N9: 110.8
- C7-C6-N9: 110.0
- C6-C7-O8: 108.1
- C6-N9-C10: 118.2
- C6-N9-C12: 121.4

### C[C@H]1CC[C@H]([C@@H](CO)N(C#N)C[C@@H]2CCNC2)CC1

bond: length (Å)
- C1-C2: 1.521
- C2-C3: 1.527
- C3-C4: 1.525
- C4-C5: 1.528
- C5-C6: 1.535
- C6-C7: 1.528
- C7-O8: 1.412
- C6-N9: 1.477
- N9-C10: 1.325
- C10#N11: 1.166
- N9-C12: 1.465
- C12-C13: 1.515
- C13-C14: 1.545
- C14-C15: 1.543
- C15-N16: 1.463
- N16-C17: 1.460
- C5-C18: 1.527
- C18-C19: 1.525
- C19-C2: 1.527
- C17-C13: 1.543

angle: value (degrees)
- C1-C2-C3: 111.3
- C1-C2-C19: 111.2
- C3-C2-C19: 110.2
- C2-C3-C4: 112.1
- C3-C4-C5: 110.0
- C4-C5-C6: 115.2
- C4-C5-C18: 109.9
- C6-C5-C18: 111.7
- C5-C6-C7: 116.0
- C5-C6-N9: 110.1
- C7-C6-N9: 111.8
- C6-C7-O8: 115.5
- C6-N9-C10: 119.1
- C6-N9-C12: 117.8